Conformers of C=C[C@H](OC/C=C\C(=C)C)B(O)O (calculated, isolated molecules, atoms numbered as in the SMILES, hydrogens last, machine-learned potential, ±0.004 eV)

conformer	shape	energy above the lowest (eV)
1	C1-C2-C3-O4 -130°; C2-C3-O4-C5 68°; C3-O4-C5-C6 -179°; O4-C5-C6-C7 -83°; C6-C7-C8-C9 179°; hydrogen bond O12-H···O4 2.08 Å	0.000
2	C1-C2-C3-O4 -128°; C2-C3-O4-C5 68°; C3-O4-C5-C6 179°; O4-C5-C6-C7 -168°; C6-C7-C8-C9 -177°; hydrogen bond O13-H···O4 2.10 Å	0.003
3	C1-C2-C3-O4 -126°; C2-C3-O4-C5 70°; C3-O4-C5-C6 172°; O4-C5-C6-C7 -57°; C6-C7-C8-C9 -59°; hydrogen bond O13-H···O4 2.06 Å	0.099